Enthalpies of isomers of C11H10O2S (computed, isolated molecules, 298.15 K, ±0.6 kcal/mol)

isomer: enthalpy above the lowest of these (kcal/mol)
- O=C(O)[C@H]1C=C[C@H](c2cccs2)C=C1: 0.0
- CC#C[C@@H]1C(=O)OC[C@H]1c1cccs1: 24.7
- C#CC[C@@H]1COC(=O)[C@H]1c1cccs1: 26.4